Acidities, calculated (gas phase, 298.15 K, from a machine-learned potential, ±2 kJ/mol):

CSc1cccc(NC(C)=O)n1

ion formed                atom  deprotonation enthalpy (kJ/mol)
CSc1cccc([N-]C(C)=O)n1    N     1454
[CH2-]C(=O)Nc1cccc(SC)n1  C     1518

CSc1cccc(S(C)(=O)=O)n1

ion formed                   atom  deprotonation enthalpy (kJ/mol)
[CH2-]S(=O)(=O)c1cccc(SC)n1  C     1511